Bonds broken and formed (computed, isolated molecules, 298.15 K, bond dissociation enthalpies in kJ/mol, from a machine-learned potential, ±2 kJ/mol)

N#CC(O)CC(=O)O + S → N#CC(O)(S)CC(=O)O + [H][H]; broken C-H in N#CC(O)CC(=O)O 361, S-H in S 380; formed C-S in N#CC(O)(S)CC(=O)O 247, H-H in [H][H] 435; ΔH 741 - 682 = 59 kJ/mol